Reaction enthalpies from bond strengths (computed, isolated molecules, 298.15 K, bond dissociation enthalpies in kJ/mol, from a machine-learned potential, ±2 kJ/mol):

O=C(C=CC(O)c1ccncc1)C(F)F + Br → O=C(C=CC(O)Br)C(F)F + c1ccncc1
Broken: C-C in O=C(C=CC(O)c1ccncc1)C(F)F 289.9, Br-H in Br 364.7
Formed: C-Br in O=C(C=CC(O)Br)C(F)F 166.4, C-H in c1ccncc1 468.2
ΔH = 654.6 - 634.6 = 20.0 kJ/mol

CC(=O)OCc1ccc(Cl)cc1 + OO → OCc1ccc(Cl)cc1 + CC(=O)OO
Broken: C-O in CC(=O)OCc1ccc(Cl)cc1 317.3, O-O in OO 209.5
Formed: C-O in OCc1ccc(Cl)cc1 336.2, O-O in CC(=O)OO 191.6
ΔH = 526.8 - 527.8 = -1.0 kJ/mol

COc1ccc(C=CCS)cc1 + [H][H] → CO + SCC=Cc1ccccc1
Broken: O-C in COc1ccc(C=CCS)cc1 427.6, H-H in [H][H] 435.4
Formed: O-H in CO 438.1, C-H in SCC=Cc1ccccc1 472.8
ΔH = 863.0 - 910.9 = -47.9 kJ/mol

CC(=O)NCC(=O)CC(C)C + [H][H] → CC=O + CC(C)CC(=O)CN
Broken: C-N in CC(=O)NCC(=O)CC(C)C 407.8, H-H in [H][H] 435.4
Formed: C-H in CC=O 372.9, N-H in CC(C)CC(=O)CN 419.3
ΔH = 843.2 - 792.2 = 51.0 kJ/mol

CC(=O)Oc1coc(-c2ccccc2)n1 + Cl → O=C(CCl)Oc1coc(-c2ccccc2)n1 + [H][H]
Broken: C-H in CC(=O)Oc1coc(-c2ccccc2)n1 410.6, Cl-H in Cl 431.1
Formed: C-Cl in O=C(CCl)Oc1coc(-c2ccccc2)n1 315.1, H-H in [H][H] 435.4
ΔH = 841.7 - 750.5 = 91.2 kJ/mol